**Computed conformers of CC#CCC(=C=O)c1ccc(N)cc1 (gas phase, atoms numbered as in the SMILES, hydrogens last, from a machine-learned potential, ±0.1 kcal/mol)**

conformer: shape, ΔE (kcal/mol)
1: C3-C4-C5-C6 111°; C4-C5-C8-C9 3°; C10-C11-N12-H22 155°, 0.00
2: C3-C4-C5-C6 112°; C4-C5-C8-C9 0°; C10-C11-N12-H22 -27°, 0.01
3: C3-C4-C5-C6 -110°; C4-C5-C8-C9 -3°; C10-C11-N12-H22 -27°, 0.01
4: C3-C4-C5-C6 -111°; C4-C5-C8-C9 0°; C10-C11-N12-H22 26°, 0.03
5: C3-C4-C5-C6 108°; C4-C5-C8-C9 -170°; C10-C11-N12-H22 28°, 0.06